Vibrations (computed, gas phase, harmonic)

CO/C(=C/Cc1ccccc1)C1CC1, C13H16O

Vibrational wavenumbers, cm⁻¹: 21, 24, 46, 77, 121, 173, 194, 227, 267, 287, 306, 332, 410, 411, 468, 523, 573, 600, 628, 639, 710, 730, 760, 796, 801, 832, 844, 860, 897, 922, 928, 972, 988, 1004, 1018, 1018, 1050, 1057, 1084, 1099, 1109, 1128, 1154, 1171, 1183, 1191, 1199, 1210, 1222, 1232, 1237, 1284, 1312, 1339, 1347, 1369, 1448, 1465, 1481, 1485, 1494, 1502, 1506, 1520, 1532, 1632, 1652, 1712, 3022, 3046, 3089, 3089, 3151, 3152, 3157, 3169, 3170, 3184, 3194, 3194, 3206, 3212, 3243, 3257
Zero-point energy: 7.027 eV
Entropy at 298.15 K (vibrations below 60 cm^-1 counted as 60): 480.7 J/(mol K)
Rotational constants (GHz): 1.290, 0.351, 0.325

CO/C(=C\Cc1ccccc1)C1CC1, C13H16O

Vibrational wavenumbers, cm⁻¹: 25, 32, 53, 75, 89, 164, 175, 201, 216, 235, 322, 358, 401, 411, 470, 489, 556, 597, 628, 661, 712, 745, 760, 797, 808, 841, 860, 863, 913, 924, 938, 954, 989, 1004, 1018, 1047, 1051, 1056, 1081, 1090, 1110, 1135, 1140, 1170, 1175, 1180, 1199, 1205, 1216, 1226, 1229, 1258, 1307, 1337, 1351, 1367, 1419, 1469, 1480, 1486, 1489, 1503, 1512, 1516, 1532, 1632, 1652, 1727, 3027, 3046, 3099, 3100, 3142, 3145, 3149, 3158, 3167, 3172, 3183, 3192, 3192, 3204, 3233, 3250
Zero-point energy: 7.011 eV
Entropy at 298.15 K (vibrations below 60 cm^-1 counted as 60): 488.1 J/(mol K)
Rotational constants (GHz): 1.495, 0.326, 0.306